## Electron affinities of radicals (calculated, isolated molecules, 298.15 K, from a machine-learned potential, ±0.5 kcal/mol)

radical: anion; electron affinity (kcal/mol)
C=CC([O])[Si](C)(C)C: C=CC([O-])[Si](C)(C)C; 40.6
CN(CC(C)(C)C)C(=O)[CH]Cc1ccccc1: CN(CC(C)(C)C)C(=O)[CH-]Cc1ccccc1; 40.4
C=CCOC(=O)[C](O)OC: C=CCOC(=O)[C-](O)OC; 25.1
C=CCOC(=O)C([O])OC: C=CCOC(=O)C([O-])OC; 67.2